Isomers (computed, isolated molecules, 298.15 K)

C9H13NO3 (±0.02 eV)

isomer: relative enthalpy (eV)
COC(=O)c1cc(C(C)(C)C)no1: 0.000
C=C[C@H](N/C=C\OC(C)=O)C(C)=O: 0.009
CC#C[C@H](O)CC(=O)CNC(C)=O: 0.171
O=C(C[C@H]1CO1)O/N=C/C1CCC1: 2.441
C=C[C@@H](C[C@@H](C=C)[C@@H]1CO1)[N+](=O)[O-]: 3.932

C9H15NO3 (±0.01 eV)

CC(=O)NCC(=O)/C=C(\O)C(C)C: 0.000
CC(=O)NCC(=O)/C=C(/O)C(C)C: 0.426

C11H22O2 (±0.02 eV)

CC(C)[C@H](O)CC(=O)CC(C)(C)C: 0.000
CC(C)(C)[C@H]1C[C@@H](CO)CC[C@H]1O: 0.184